## Calculated tautomeric equilibria (gas phase, 298.15 K, from a machine-learned potential, ±2 kJ/mol)

{"tautomer_a": "CC(C)C1CCCC([N+](=O)[O-])O1", "tautomer_b": "CC(C)C1CCCC(=[N+]([O-])O)O1", "delta_h_a_to_b_kj_per_mol": 58.9, "delta_g_a_to_b_kj_per_mol": 56.9}